Reaction enthalpies from bond strengths, computed (isolated molecules, 298.15 K, bond dissociation enthalpies in kJ/mol, machine-learned potential, ±1.9 kJ/mol)

CC(C)=[N+]=[N-] + hydrogen peroxide (OO) -> CC(CO)=[N+]=[N-] + water (O): ΔH -258.9 kJ/mol
  broken: C-H in CC(C)=[N+]=[N-] 301.4, O-O in hydrogen peroxide (OO) 209.5
  formed: C-O in CC(CO)=[N+]=[N-] 273.4, H-O in water (O) 496.4

CC(C)CC=[N+]=[N-] + water (O) -> CC(O)CC=[N+]=[N-] + methane (C): ΔH 26.0 kJ/mol
  broken: C-C in CC(C)CC=[N+]=[N-] 372.8, O-H in water (O) 496.4
  formed: C-O in CC(O)CC=[N+]=[N-] 405.2, C-H in methane (C) 438.0